# Proton affinities, calculated (isolated molecules, 298.15 K, machine-learned potential, ±0.5 kcal/mol)

## CC(=O)NC(O)C(C)O

ion formed            atom  proton affinity (kcal/mol)
CC(=[OH+])NC(O)C(C)O  O     215.7

## C=CCCC(N)(O)c1ccc(Cl)cc1

ion formed                     atom  proton affinity (kcal/mol)
C=CCCC([NH3+])(O)c1ccc(Cl)cc1  N     221.1

## C#Cc1cccc(C(F)(F)F)n1

ion formed                 atom  proton affinity (kcal/mol)
C#Cc1cccc(C(F)(F)F)[nH+]1  N     212.9

## CC(=O)c1ccc2cc(C=O)oc2c1

ion formed                    atom  proton affinity (kcal/mol)
CC(=[OH+])c1ccc2cc(C=O)oc2c1  O     205.2
CC(=O)c1ccc2cc(C=[OH+])oc2c1  O     202.8

## CCCC(=O)S

ion formed     atom  proton affinity (kcal/mol)
CCCC(=[OH+])S  O     194.7

## CCc1cccc(C(=O)NCC(=O)OC)c1

ion formed                      atom  proton affinity (kcal/mol)
CCc1cccc(C(=[OH+])NCC(=O)OC)c1  O     220.4

## CC(=O)c1nc(Br)co1

ion formed             atom  proton affinity (kcal/mol)
CC(=O)c1[nH+]c(Br)co1  N     205.8

## C#Cc1cc(O)cc(C#C)c1

ion formed                atom  proton affinity (kcal/mol)
C#Cc1cc([OH2+])cc(C#C)c1  O     174.5

## C=NOC(=O)CC1CCC1

ion formed            atom  proton affinity (kcal/mol)
C=NOC(=[OH+])CC1CCC1  O     206.4
C=[NH+]OC(=O)CC1CCC1  N     205.6

## C[Si](C)(C)CP(COc1ccc[nH]1)C(F)(F)c1cncnc1

ion formed                                      atom  proton affinity (kcal/mol)
C[Si](C)(C)CP(COc1ccc[nH]1)C(F)(F)c1cnc[nH+]c1  N     223.0
C[Si](C)(C)C[PH+](COc1ccc[nH]1)C(F)(F)c1cncnc1  P     217.2
C[Si](C)(C)CP(C[OH+]c1ccc[nH]1)C(F)(F)c1cncnc1  O     193.3